Calculated enthalpies of isomers (gas phase, 298.15 K):

C11H19OP (±0.01 eV)

isomer                                      ΔH relative to the lowest isomer listed (eV)
CP(C)[C@@H]1C[C@H](C=O)C[C@@H]2CC[C@@H]21   0.000
CP(C)[C@@H]1C[C@@H](C=O)C[C@@H]2CC[C@@H]21  0.016
CP(C)[C@@H]1C[C@@H](C=O)C[C@@H]2CC[C@H]21   0.181
CP(C)[C@@H]1C[C@@H](C=O)C[C@H]2CC[C@@H]21   0.255

C13H15NO2 (±0.011 eV)

isomer                              ΔH relative to the lowest isomer listed (eV)
CC(=O)N/C=C\[C@@H](C=O)c1ccc(C)cc1  0.000
CC(=O)N/C=C/[C@@H](C=O)c1ccc(C)cc1  0.116

C6H12O2 (±0.016 eV)

isomer              ΔH relative to the lowest isomer listed (eV)
CCC[C@@H](C)C(=O)O  0.000
COC(=O)CC(C)C       0.403
CCCC(=O)CCO         0.832
C=CCC(O)(O)CC       1.022
OCOC1CCCC1          1.140
CC[C@@H](C=O)COC    1.611
CO/C=C\CCCO         1.957
OCCOC1CCC1          2.123

C12H14N2O2 (±0.011 eV)

isomer                                      ΔH relative to the lowest isomer listed (eV)
C=C[C@@H](C[C@H](C=C)[N+](=O)[O-])c1ccncc1  0.000
C=C[C@H](C[C@H](C=C)[N+](=O)[O-])c1ccncc1   0.012

C18H26N4O (±0.014 eV)

isomer                                                   ΔH relative to the lowest isomer listed (eV)
CN(c1ccc2cccnc2c1)[C@@H]1C[C@@H](CN)[C@@H](CN)C[C@H]1O   0.000
CN(c1ccc2cccnc2c1)[C@@H]1C[C@H](CN)[C@@H](CN)C[C@@H]1O   0.106
CN(c1ccc2cccnc2c1)[C@@H]1C[C@@H](CN)[C@H](CN)C[C@H]1O    0.131
CN(c1ccc2cccnc2c1)[C@@H]1C[C@@H](CN)[C@@H](CN)C[C@@H]1O  0.174

C13H17NSi (±0.011 eV)

isomer                                   ΔH relative to the lowest isomer listed (eV)
C[Si](C)(C)[C@@H]1C[C@H]1c1ccc(C#N)cc1   0.000
C[Si](C)(C)[C@@H]1C[C@@H]1c1ccc(C#N)cc1  0.058

C6H7F3S (±0.009 eV)

isomer                         ΔH relative to the lowest isomer listed (eV)
FC(F)(F)/C=C/[C@@H]1C[C@@H]1S  0.000
FC(F)(F)/C=C/[C@@H]1C[C@H]1S   0.005
FC(F)(F)/C=C\[C@@H]1C[C@H]1S   0.036
FC(F)(F)/C=C\[C@@H]1C[C@@H]1S  0.051

C11H25NOP2 (±0.03 eV)

isomer                                  ΔH relative to the lowest isomer listed (eV)
CCO[C@@H]1CC[C@@H]([P@@](C)CP(C)C)CN1   0.000
CO[C@@H]1[C@@H](P(C)C)CCCN[C@@H]1P(C)C  0.496